Conformers (computed, gas phase, atoms numbered as in the SMILES, hydrogens last, ±0.004 eV)

NC[C@@H]1C[C@H](S)CC[C@H]1CO

conformer: shape | ΔE (eV)
1: H12-N1-C2-C3 59°; N1-C2-C3-C4 -158°; C4-C5-S6-H20 -64°; C8-C9-C10-O11 -163°; C9-C10-O11-H28 -73°; C2 on C3 equatorial; S6 on C5 equatorial; C10 on C9 equatorial; hydrogen bond O11-H···N1 1.85 Å | 0.000
2: H12-N1-C2-C3 174°; N1-C2-C3-C4 69°; C4-C5-S6-H20 59°; C8-C9-C10-O11 68°; C9-C10-O11-H28 -176°; C2 on C3 equatorial; S6 on C5 equatorial; C10 on C9 equatorial | 0.142
3: H12-N1-C2-C3 171°; N1-C2-C3-C4 69°; C4-C5-S6-H20 -63°; C8-C9-C10-O11 70°; C9-C10-O11-H28 -69°; C2 on C3 equatorial; S6 on C5 equatorial; C10 on C9 equatorial | 0.143
4: H12-N1-C2-C3 66°; N1-C2-C3-C4 69°; C4-C5-S6-H20 180°; C8-C9-C10-O11 -158°; C9-C10-O11-H28 -179°; C2 on C3 equatorial; S6 on C5 equatorial; C10 on C9 equatorial | 0.165
5: H12-N1-C2-C3 177°; N1-C2-C3-C4 71°; C4-C5-S6-H20 -65°; C8-C9-C10-O11 -54°; C9-C10-O11-H28 -172°; C2 on C3 equatorial; S6 on C5 equatorial; C10 on C9 equatorial | 0.175

C=CCOC/C=C/OC(F)(F)F

1: C1-C2-C3-O4 124°; C2-C3-O4-C5 -72°; C3-O4-C5-C6 177°; O4-C5-C6-C7 0°; C6-C7-O8-C9 171° | 0.000
2: C1-C2-C3-O4 7°; C2-C3-O4-C5 82°; C3-O4-C5-C6 -171°; O4-C5-C6-C7 3°; C6-C7-O8-C9 -178° | 0.013
3: C1-C2-C3-O4 -1°; C2-C3-O4-C5 178°; C3-O4-C5-C6 -72°; O4-C5-C6-C7 120°; C6-C7-O8-C9 177° | 0.015
4: C1-C2-C3-O4 124°; C2-C3-O4-C5 -70°; C3-O4-C5-C6 -175°; O4-C5-C6-C7 -119°; C6-C7-O8-C9 177° | 0.016
5: C1-C2-C3-O4 124°; C2-C3-O4-C5 -72°; C3-O4-C5-C6 175°; O4-C5-C6-C7 116°; C6-C7-O8-C9 176° | 0.023

C=CCOC/C=C\OC(F)(F)F

1: C1-C2-C3-O4 0°; C2-C3-O4-C5 180°; C3-O4-C5-C6 -73°; O4-C5-C6-C7 119°; C6-C7-O8-C9 -178° | 0.000
2: C1-C2-C3-O4 124°; C2-C3-O4-C5 -71°; C3-O4-C5-C6 179°; O4-C5-C6-C7 -138°; C6-C7-O8-C9 168° | 0.008
3: C1-C2-C3-O4 123°; C2-C3-O4-C5 -69°; C3-O4-C5-C6 -177°; O4-C5-C6-C7 135°; C6-C7-O8-C9 -170° | 0.009
4: C1-C2-C3-O4 -1°; C2-C3-O4-C5 179°; C3-O4-C5-C6 178°; O4-C5-C6-C7 132°; C6-C7-O8-C9 -169° | 0.012
5: C1-C2-C3-O4 -127°; C2-C3-O4-C5 -174°; C3-O4-C5-C6 74°; O4-C5-C6-C7 -119°; C6-C7-O8-C9 -178° | 0.014

C[Si](C)(C)/N=C\C=C\OC(F)(F)F

1: C1-Si2-N5-C6 180°; N5-C6-C7-C8 -180°; C7-C8-O9-C10 -180°; C8-O9-C10-F11 -180° | 0.000
2: C1-Si2-N5-C6 -180°; N5-C6-C7-C8 180°; C7-C8-O9-C10 0°; C8-O9-C10-F11 60° | 0.031
3: C1-Si2-N5-C6 142°; N5-C6-C7-C8 39°; C7-C8-O9-C10 -174°; C8-O9-C10-F11 -180° | 0.142
4: C1-Si2-N5-C6 139°; N5-C6-C7-C8 41°; C7-C8-O9-C10 4°; C8-O9-C10-F11 178° | 0.198

O=C(O)C[P@@](C/C=N/O)NS(=O)(=O)c1nnsc1Oc1nn[nH]n1

1: O1-C2-O3-H25 1°; O1-C2-C4-P5 -80°; C2-C4-P5-C6 64°; C4-P5-C6-C7 49°; P5-C6-C7-N8 86°; hydrogen bond O9-H···N24 2.12 Å; hydrogen bond N10-H···N8 2.29 Å | 0.000
2: O1-C2-O3-H25 4°; O1-C2-C4-P5 -43°; C2-C4-P5-C6 -59°; C4-P5-C6-C7 50°; P5-C6-C7-N8 -110°; hydrogen bond N10-H···O1 1.94 Å | 0.063
3: O1-C2-O3-H25 0°; O1-C2-C4-P5 -25°; C2-C4-P5-C6 -48°; C4-P5-C6-C7 -69°; P5-C6-C7-N8 100°; hydrogen bond N10-H···O1 2.24 Å | 0.119
4: O1-C2-O3-H25 0°; O1-C2-C4-P5 -71°; C2-C4-P5-C6 73°; C4-P5-C6-C7 54°; P5-C6-C7-N8 13°; hydrogen bond N10-H···N8 2.19 Å | 0.158
5: O1-C2-O3-H25 0°; O1-C2-C4-P5 -109°; C2-C4-P5-C6 170°; C4-P5-C6-C7 -79°; P5-C6-C7-N8 107° | 0.210

O=C(O)C[P@@](C/C=N\O)NS(=O)(=O)c1nnsc1Oc1nn[nH]n1

1: O1-C2-O3-H25 1°; O1-C2-C4-P5 -79°; C2-C4-P5-C6 -55°; C4-P5-C6-C7 154°; P5-C6-C7-N8 -93°; hydrogen bond O9-H···N22 2.19 Å; hydrogen bond N10-H···O9 2.09 Å | 0.000
2: O1-C2-O3-H25 0°; O1-C2-C4-P5 -54°; C2-C4-P5-C6 80°; C4-P5-C6-C7 177°; P5-C6-C7-N8 -92°; hydrogen bond N10-H···O9 2.17 Å | 0.137
3: O1-C2-O3-H25 0°; O1-C2-C4-P5 -168°; C2-C4-P5-C6 71°; C4-P5-C6-C7 53°; P5-C6-C7-N8 -93°; hydrogen bond N10-H···N21 2.30 Å | 0.209
4: O1-C2-O3-H25 -5°; O1-C2-C4-P5 94°; C2-C4-P5-C6 -58°; C4-P5-C6-C7 -95°; P5-C6-C7-N8 95° | 0.248
5: O1-C2-O3-H25 -5°; O1-C2-C4-P5 26°; C2-C4-P5-C6 -43°; C4-P5-C6-C7 -176°; P5-C6-C7-N8 -142° | 0.271